Conformers (calculated, gas phase, atoms numbered as in the SMILES, hydrogens last, from a machine-learned potential, ±0.1 kcal/mol):

CC(=O)/C=N/CCO

conformer: shape, relative energy (kcal/mol)
- 1: C1-C2-C4-N5 1°; C4-N5-C6-C7 -133°; N5-C6-C7-O8 -59°; C6-C7-O8-H17 48°, 0.00
- 2: C1-C2-C4-N5 -1°; C4-N5-C6-C7 -111°; N5-C6-C7-O8 69°; C6-C7-O8-H17 -174°, 1.18
- 3: C1-C2-C4-N5 1°; C4-N5-C6-C7 -123°; N5-C6-C7-O8 -177°; C6-C7-O8-H17 180°, 1.92
- 4: C1-C2-C4-N5 2°; C4-N5-C6-C7 123°; N5-C6-C7-O8 178°; C6-C7-O8-H17 -71°, 2.12

CC(=O)/C=N\CCO

- 1: C1-C2-C4-N5 145°; C4-N5-C6-C7 99°; N5-C6-C7-O8 -63°; C6-C7-O8-H17 -35°; hydrogen bond O8-H···O3 1.98 Å, 0.00
- 2: C1-C2-C4-N5 -171°; C4-N5-C6-C7 167°; N5-C6-C7-O8 56°; C6-C7-O8-H17 -51°; hydrogen bond O8-H···N5 2.29 Å, 0.17
- 3: C1-C2-C4-N5 -162°; C4-N5-C6-C7 162°; N5-C6-C7-O8 58°; C6-C7-O8-H17 -51°, 0.18
- 4: C1-C2-C4-N5 -141°; C4-N5-C6-C7 83°; N5-C6-C7-O8 -68°; C6-C7-O8-H17 -66°, 1.15
- 5: C1-C2-C4-N5 -129°; C4-N5-C6-C7 97°; N5-C6-C7-O8 -68°; C6-C7-O8-H17 174°, 1.89

NCc1ccc(/C=C/c2ccccc2)c(/C=N\O)c1Cl

- 1: H21-N1-C2-C3 63°; N1-C2-C3-C4 105°; C5-C6-C7-C8 21°; C7-C8-C9-C10 4°; C6-C15-C16-N17 62°, 0.00
- 2: H21-N1-C2-C3 54°; N1-C2-C3-C4 -104°; C5-C6-C7-C8 -25°; C7-C8-C9-C10 170°; C6-C15-C16-N17 70°, 0.04
- 3: H21-N1-C2-C3 -63°; N1-C2-C3-C4 -104°; C5-C6-C7-C8 27°; C7-C8-C9-C10 11°; C6-C15-C16-N17 -105°, 0.77
- 4: H21-N1-C2-C3 61°; N1-C2-C3-C4 1°; C5-C6-C7-C8 19°; C7-C8-C9-C10 177°; C6-C15-C16-N17 62°, 0.85
- 5: H21-N1-C2-C3 179°; N1-C2-C3-C4 97°; C5-C6-C7-C8 19°; C7-C8-C9-C10 178°; C6-C15-C16-N17 -69°, 1.23

N[C@@H]1CC[C@H](C(=O)Nc2cccc3cnccc23)S1

- 1: H20-N1-C2-C3 -177°; C4-C5-C6-O7 60°; C5-C6-N8-C9 178°; C6-N8-C9-C10 3°, 0.00
- 2: H20-N1-C2-C3 177°; C4-C5-C6-O7 119°; C5-C6-N8-C9 -180°; C6-N8-C9-C10 16°; hydrogen bond N8-H···N1 2.17 Å, 0.40
- 3: H20-N1-C2-C3 61°; C4-C5-C6-O7 77°; C5-C6-N8-C9 175°; C6-N8-C9-C10 -12°, 1.03
- 4: H20-N1-C2-C3 -172°; C4-C5-C6-O7 72°; C5-C6-N8-C9 177°; C6-N8-C9-C10 15°, 1.35

NC(=O)[C@@H]1CC[C@H](c2ccc(N)cc2)C1=O

- 1: H17-N1-C2-O3 163°; N1-C2-C4-C5 174°; C6-C7-C8-C9 117°; C10-C11-N12-H27 156°; hydrogen bond N1-H···O16 2.18 Å, 0.00
- 2: H17-N1-C2-O3 163°; N1-C2-C4-C5 174°; C6-C7-C8-C9 -8°; C10-C11-N12-H27 -155°; hydrogen bond N1-H···O16 2.17 Å, 0.38
- 3: H17-N1-C2-O3 163°; N1-C2-C4-C5 169°; C6-C7-C8-C9 175°; C10-C11-N12-H27 27°; hydrogen bond N1-H···O16 2.07 Å, 0.51
- 4: H17-N1-C2-O3 163°; N1-C2-C4-C5 168°; C6-C7-C8-C9 -7°; C10-C11-N12-H27 25°; hydrogen bond N1-H···O16 2.06 Å, 0.64
- 5: H17-N1-C2-O3 11°; N1-C2-C4-C5 175°; C6-C7-C8-C9 98°; C10-C11-N12-H27 27°; hydrogen bond N1-H···O16 2.11 Å, 0.91

CCC[C@@](O)(Br)C#N

- 1: C1-C2-C3-C4 -180°; C2-C3-C4-O5 176°; C3-C4-O5-H16 -179°, 0.00
- 2: C1-C2-C3-C4 -69°; C2-C3-C4-O5 71°; C3-C4-O5-H16 -178°, 1.51
- 3: C1-C2-C3-C4 67°; C2-C3-C4-O5 -65°; C3-C4-O5-H16 -175°, 1.98
- 4: C1-C2-C3-C4 67°; C2-C3-C4-O5 160°; C3-C4-O5-H16 178°, 2.42
- 5: C1-C2-C3-C4 -68°; C2-C3-C4-O5 -40°; C3-C4-O5-H16 -174°, 2.91